Computed reaction enthalpies from bond strengths (gas phase, 298.15 K, bond dissociation enthalpies in kJ/mol, from a machine-learned potential, ±2 kJ/mol):

C=Cc1cccc(OCCN)c1 + CCl → C + C=Cc1ccc(Cl)c(OCCN)c1: ΔH -17.4 kJ/mol
  broken: H-C in C=Cc1cccc(OCCN)c1 473.6, C-Cl in CCl 349.7
  formed: H-C in C 438.0, C-Cl in C=Cc1ccc(Cl)c(OCCN)c1 402.7

CCCNC(=O)c1cccc(C#N)c1 + Cl → CCCNC(=O)c1cccc(C#N)c1Cl + [H][H]: ΔH 79.4 kJ/mol
  broken: C-H in CCCNC(=O)c1cccc(C#N)c1 470.3, Cl-H in Cl 431.1
  formed: C-Cl in CCCNC(=O)c1cccc(C#N)c1Cl 386.6, H-H in [H][H] 435.4